## Calculated bond dissociation enthalpy by substituent (isolated molecules, 298.15 K, from a machine-learned potential, ±2 kJ/mol)

{"substituent": "methoxycarbonyl", "molecule": "C=Cc1cccc(S(=O)(=O)NCC(=O)OC)c1", "product": "C=Cc1c[c]cc(S(=O)(=O)NCC(=O)OC)c1 + [H]", "bond_dissociation_enthalpy_kj_per_mol": 470.3}
{"substituent": "acetamido", "molecule": "C=Cc1cccc(S(=O)(=O)NCNC(C)=O)c1", "product": "C=Cc1c[c]cc(S(=O)(=O)NCNC(C)=O)c1 + [H]", "bond_dissociation_enthalpy_kj_per_mol": 472.7}
{"substituent": "cyclopropyl", "molecule": "C=Cc1cccc(S(=O)(=O)NCC2CC2)c1", "product": "C=Cc1c[c]cc(S(=O)(=O)NCC2CC2)c1 + [H]", "bond_dissociation_enthalpy_kj_per_mol": 472.9}
{"substituent": "aminomethyl", "molecule": "C=Cc1cccc(S(=O)(=O)NCCN)c1", "product": "C=Cc1c[c]cc(S(=O)(=O)NCCN)c1 + [H]", "bond_dissociation_enthalpy_kj_per_mol": 473.0}
{"substituent": "tert-butyl", "molecule": "C=Cc1cccc(S(=O)(=O)NCC(C)(C)C)c1", "product": "C=Cc1c[c]cc(S(=O)(=O)NCC(C)(C)C)c1 + [H]", "bond_dissociation_enthalpy_kj_per_mol": 473.2}
{"substituent": "methyl", "molecule": "C=Cc1cccc(S(=O)(=O)NCC)c1", "product": "C=Cc1c[c]cc(S(=O)(=O)NCC)c1 + [H]", "bond_dissociation_enthalpy_kj_per_mol": 473.4}
{"substituent": "H", "molecule": "C=Cc1cccc(S(=O)(=O)NC)c1", "product": "C=Cc1c[c]cc(S(=O)(=O)NC)c1 + [H]", "bond_dissociation_enthalpy_kj_per_mol": 473.4}
{"substituent": "amino", "molecule": "C=Cc1cccc(S(=O)(=O)NCN)c1", "product": "C=Cc1c[c]cc(S(=O)(=O)NCN)c1 + [H]", "bond_dissociation_enthalpy_kj_per_mol": 473.4}
{"substituent": "vinyl", "molecule": "C=CCNS(=O)(=O)c1cccc(C=C)c1", "product": "C=CCNS(=O)(=O)c1c[c]cc(C=C)c1 + [H]", "bond_dissociation_enthalpy_kj_per_mol": 473.5}
{"substituent": "carboxy", "molecule": "C=Cc1cccc(S(=O)(=O)NCC(=O)O)c1", "product": "C=Cc1c[c]cc(S(=O)(=O)NCC(=O)O)c1 + [H]", "bond_dissociation_enthalpy_kj_per_mol": 473.5}
{"substituent": "methoxy", "molecule": "C=Cc1cccc(S(=O)(=O)NCOC)c1", "product": "C=Cc1c[c]cc(S(=O)(=O)NCOC)c1 + [H]", "bond_dissociation_enthalpy_kj_per_mol": 473.5}
{"substituent": "methylthio", "molecule": "C=Cc1cccc(S(=O)(=O)NCSC)c1", "product": "C=Cc1c[c]cc(S(=O)(=O)NCSC)c1 + [H]", "bond_dissociation_enthalpy_kj_per_mol": 473.6}
{"substituent": "fluoro", "molecule": "C=Cc1cccc(S(=O)(=O)NCF)c1", "product": "C=Cc1c[c]cc(S(=O)(=O)NCF)c1 + [H]", "bond_dissociation_enthalpy_kj_per_mol": 473.8}
{"substituent": "hydroxy", "molecule": "C=Cc1cccc(S(=O)(=O)NCO)c1", "product": "C=Cc1c[c]cc(S(=O)(=O)NCO)c1 + [H]", "bond_dissociation_enthalpy_kj_per_mol": 473.8}
{"substituent": "chloro", "molecule": "C=Cc1cccc(S(=O)(=O)NCCl)c1", "product": "C=Cc1c[c]cc(S(=O)(=O)NCCl)c1 + [H]", "bond_dissociation_enthalpy_kj_per_mol": 474.0}
{"substituent": "bromo", "molecule": "C=Cc1cccc(S(=O)(=O)NCBr)c1", "product": "C=Cc1c[c]cc(S(=O)(=O)NCBr)c1 + [H]", "bond_dissociation_enthalpy_kj_per_mol": 474.1}
{"substituent": "hydroxymethyl", "molecule": "C=Cc1cccc(S(=O)(=O)NCCO)c1", "product": "C=Cc1c[c]cc(S(=O)(=O)NCCO)c1 + [H]", "bond_dissociation_enthalpy_kj_per_mol": 474.3}
{"substituent": "nitro", "molecule": "C=Cc1cccc(S(=O)(=O)NC[N+](=O)[O-])c1", "product": "C=Cc1c[c]cc(S(=O)(=O)NC[N+](=O)[O-])c1 + [H]", "bond_dissociation_enthalpy_kj_per_mol": 474.3}
{"substituent": "methylsulfonyl", "molecule": "C=Cc1cccc(S(=O)(=O)NCS(C)(=O)=O)c1", "product": "C=Cc1c[c]cc(S(=O)(=O)NCS(C)(=O)=O)c1 + [H]", "bond_dissociation_enthalpy_kj_per_mol": 474.5}
{"substituent": "cyano", "molecule": "C=Cc1cccc(S(=O)(=O)NCC#N)c1", "product": "C=Cc1c[c]cc(S(=O)(=O)NCC#N)c1 + [H]", "bond_dissociation_enthalpy_kj_per_mol": 474.6}

{"substituent": "H", "molecule": "C=CC(C=O)OC(C)=O", "product": "[CH]=CC(C=O)OC(C)=O + [H]", "bond_dissociation_enthalpy_kj_per_mol": 466.9}
{"substituent": "4-aminophenyl", "molecule": "C=CC(C=O)OC(=O)Cc1ccc(N)cc1", "product": "[CH]=CC(C=O)OC(=O)Cc1ccc(N)cc1 + [H]", "bond_dissociation_enthalpy_kj_per_mol": 467.1}
{"substituent": "propynyl", "molecule": "C=CC(C=O)OC(=O)CC#CC", "product": "[CH]=CC(C=O)OC(=O)CC#CC + [H]", "bond_dissociation_enthalpy_kj_per_mol": 467.1}
{"substituent": "hydroxymethyl", "molecule": "C=CC(C=O)OC(=O)CCO", "product": "[CH]=CC(C=O)OC(=O)CCO + [H]", "bond_dissociation_enthalpy_kj_per_mol": 467.2}
{"substituent": "2-hydroxyethyl", "molecule": "C=CC(C=O)OC(=O)CCCO", "product": "[CH]=CC(C=O)OC(=O)CCCO + [H]", "bond_dissociation_enthalpy_kj_per_mol": 469.3}
{"substituent": "propargyl", "molecule": "C#CCCC(=O)OC(C=C)C=O", "product": "[CH]=CC(C=O)OC(=O)CCC#C + [H]", "bond_dissociation_enthalpy_kj_per_mol": 470.1}